# Vibrations, computed (isolated molecules, harmonic)

## Cc1ccc2ccc(C3CC3)nc2c1, C13H13N

Harmonic vibrations (cm^-1): 50, 86, 102, 124, 134, 220, 261, 272, 357, 369, 432, 441, 450, 482, 522, 597, 635, 676, 697, 766, 790, 794, 802, 806, 835, 851, 904, 912, 924, 966, 972, 975, 989, 1029, 1056, 1066, 1089, 1107, 1128, 1145, 1161, 1192, 1204, 1213, 1226, 1236, 1276, 1322, 1374, 1412, 1420, 1425, 1454, 1458, 1486, 1493, 1503, 1508, 1553, 1606, 1649, 1676, 3038, 3101, 3131, 3148, 3150, 3168, 3175, 3182, 3186, 3188, 3198, 3241, 3253
Zero-point energy: 141.3 kcal/mol
Entropy at 298.15 K (vibrations below 60 cm^-1 counted as 60): 445.9 J/(mol K)
Rotational constants (GHz): 1.510, 0.434, 0.347

## C=CC/N=C(/CCC(C)=O)OC, C9H15NO2

Harmonic vibrations (cm^-1): 33, 48, 59, 62, 103, 115, 149, 156, 209, 220, 237, 254, 288, 328, 397, 477, 508, 557, 570, 589, 601, 640, 774, 800, 878, 935, 938, 959, 986, 998, 1022, 1028, 1047, 1087, 1128, 1136, 1178, 1181, 1199, 1228, 1252, 1264, 1274, 1321, 1378, 1396, 1399, 1417, 1442, 1457, 1465, 1468, 1474, 1485, 1487, 1513, 1516, 1696, 1741, 1774, 3004, 3033, 3038, 3042, 3044, 3054, 3102, 3114, 3121, 3123, 3147, 3160, 3161, 3162, 3249
Zero-point energy: 144.2 kcal/mol
Entropy at 298.15 K (vibrations below 60 cm^-1 counted as 60): 498.4 J/(mol K)
Rotational constants (GHz): 0.860, 0.842, 0.483

## O=C(O[C@H]1CNOC1)c1ncc(NC(=O)[C@H](C(F)F)[N+](=O)[O-])cn1, C11H11F2N5O6

Harmonic vibrations (cm^-1): 9, 20, 27, 32, 43, 62, 72, 77, 84, 97, 105, 128, 150, 178, 206, 229, 262, 280, 309, 338, 358, 378, 382, 410, 414, 457, 501, 529, 551, 557, 598, 638, 646, 652, 683, 692, 727, 742, 783, 836, 840, 870, 874, 886, 896, 923, 949, 970, 976, 983, 995, 1005, 1050, 1055, 1075, 1095, 1112, 1139, 1165, 1166, 1189, 1207, 1225, 1247, 1264, 1282, 1287, 1305, 1308, 1311, 1338, 1346, 1372, 1374, 1393, 1407, 1418, 1440, 1464, 1482, 1485, 1504, 1564, 1616, 1625, 1634, 1782, 1797, 3040, 3083, 3122, 3127, 3142, 3148, 3149, 3166, 3243, 3402, 3564
Zero-point energy: 156.0 kcal/mol
Entropy at 298.15 K (vibrations below 60 cm^-1 counted as 60): 653.9 J/(mol K)
Rotational constants (GHz): 0.655, 0.074, 0.069

## O=C(O[C@H]1CNOC1)c1ncc(NC(=O)[C@@H](C(F)F)[N+](=O)[O-])cn1, C11H11F2N5O6

Harmonic vibrations (cm^-1): 4, 18, 29, 35, 51, 54, 64, 67, 86, 86, 107, 130, 142, 185, 201, 238, 258, 302, 316, 338, 365, 376, 395, 408, 414, 458, 497, 522, 532, 558, 614, 642, 661, 684, 689, 719, 721, 736, 792, 805, 841, 866, 875, 889, 896, 924, 950, 968, 978, 985, 997, 1011, 1052, 1056, 1075, 1097, 1116, 1138, 1160, 1164, 1190, 1216, 1249, 1252, 1266, 1283, 1285, 1292, 1305, 1310, 1338, 1346, 1371, 1382, 1395, 1408, 1417, 1429, 1463, 1482, 1484, 1503, 1567, 1609, 1624, 1639, 1778, 1795, 3034, 3084, 3121, 3122, 3147, 3148, 3149, 3166, 3244, 3401, 3539
Zero-point energy: 156.1 kcal/mol
Entropy at 298.15 K (vibrations below 60 cm^-1 counted as 60): 655.4 J/(mol K)
Rotational constants (GHz): 0.712, 0.072, 0.071

## CN(C)[C@]12CCC[C@]13CCC[C@]3(NN)CC2, C13H25N3

Harmonic vibrations (cm^-1): 59, 107, 124, 178, 200, 204, 230, 241, 248, 270, 289, 303, 331, 345, 355, 380, 403, 434, 448, 459, 464, 509, 518, 571, 596, 606, 630, 680, 774, 816, 835, 857, 866, 875, 908, 936, 937, 944, 960, 965, 986, 991, 1003, 1022, 1024, 1050, 1058, 1072, 1074, 1088, 1120, 1127, 1138, 1147, 1165, 1183, 1191, 1195, 1208, 1220, 1240, 1259, 1270, 1281, 1287, 1303, 1307, 1317, 1334, 1337, 1341, 1347, 1349, 1353, 1356, 1368, 1442, 1470, 1482, 1488, 1490, 1493, 1496, 1500, 1505, 1507, 1510, 1516, 1518, 1528, 1533, 1680, 2943, 2965, 3026, 3037, 3039, 3041, 3046, 3049, 3056, 3062, 3069, 3079, 3084, 3089, 3093, 3101, 3104, 3107, 3108, 3116, 3130, 3154, 3447, 3514, 3571
Zero-point energy: 237.5 kcal/mol
Entropy at 298.15 K (vibrations below 60 cm^-1 counted as 60): 490.2 J/(mol K)
Rotational constants (GHz): 0.811, 0.469, 0.450

## CN(C)[C@]12CCC[C@]13CCC[C@@]3(NN)CC2, C13H25N3

Harmonic vibrations (cm^-1): 87, 104, 126, 154, 183, 198, 222, 240, 255, 263, 285, 299, 310, 336, 353, 368, 387, 398, 434, 447, 479, 544, 561, 584, 591, 615, 674, 717, 780, 801, 828, 837, 867, 876, 883, 908, 910, 937, 957, 962, 984, 998, 1005, 1016, 1043, 1060, 1068, 1072, 1094, 1099, 1120, 1131, 1151, 1159, 1167, 1174, 1193, 1200, 1218, 1228, 1235, 1252, 1257, 1274, 1288, 1294, 1302, 1305, 1315, 1322, 1330, 1336, 1347, 1352, 1359, 1362, 1444, 1471, 1482, 1487, 1492, 1498, 1498, 1502, 1507, 1512, 1514, 1516, 1525, 1529, 1539, 1674, 2964, 2970, 3039, 3041, 3050, 3052, 3052, 3057, 3063, 3068, 3079, 3082, 3090, 3096, 3100, 3103, 3109, 3114, 3124, 3133, 3145, 3185, 3443, 3458, 3570
Zero-point energy: 237.7 kcal/mol
Entropy at 298.15 K (vibrations below 60 cm^-1 counted as 60): 490.0 J/(mol K)
Rotational constants (GHz): 0.736, 0.540, 0.471